Electron affinities of radicals, computed (isolated molecules, 298.15 K, from a machine-learned potential, ±0.019 eV):

radical	anion	electron affinity (eV)
[NH]C1C=COC1	[NH-]C1C=COC1	1.069
[NH]CC1C=COC1	[NH-]CC1C=COC1	0.991